## Computed conformers (gas phase, atoms numbered as in the SMILES, hydrogens last, from a machine-learned potential, ±0.1 kcal/mol)

### CO[C@@H]1[C@@H]2CC[C@H](C(F)(F)F)C[C@H]2[C@@H]1OC(F)(F)F

conformer: shape | relative energy (kcal/mol)
1: C1-O2-C3-C4 -177°; C6-C7-C8-F9 177°; C13-C14-O15-C16 72°; C14-O15-C16-F17 176°; C3 on C4 equatorial; C8 on C7 axial; C14 on C13 equatorial | 0.00
2: C1-O2-C3-C4 -177°; C6-C7-C8-F9 -62°; C13-C14-O15-C16 157°; C14-O15-C16-F17 -66°; C3 on C4 equatorial; C8 on C7 axial; C14 on C13 equatorial | 0.19
3: C1-O2-C3-C4 -87°; C6-C7-C8-F9 -62°; C13-C14-O15-C16 73°; C14-O15-C16-F17 56°; C3 on C4 equatorial; C8 on C7 axial; C14 on C13 equatorial | 1.06
4: C1-O2-C3-C4 -176°; C6-C7-C8-F9 -179°; C13-C14-O15-C16 72°; C14-O15-C16-F17 57° | 1.20
5: C1-O2-C3-C4 -178°; C6-C7-C8-F9 -179°; C13-C14-O15-C16 156°; C14-O15-C16-F17 -65° | 1.46

### CO[C@@H]1[C@@H]2CC[C@@H](C(F)F)[C@@H]2[C@H]1N(C)CO

1: C1-O2-C3-C4 -73°; C6-C7-C8-F9 59°; C11-C12-N13-C14 -77°; C12-N13-C15-O16 55°; N13-C15-O16-H35 -81°; hydrogen bond O16-H···O2 2.25 Å | 0.00
2: C1-O2-C3-C4 -79°; C6-C7-C8-F9 179°; C11-C12-N13-C14 -67°; C12-N13-C15-O16 -166°; N13-C15-O16-H35 52° | 1.21
3: C1-O2-C3-C4 -72°; C6-C7-C8-F9 -178°; C11-C12-N13-C14 168°; C12-N13-C15-O16 166°; N13-C15-O16-H35 -55° | 2.20
4: C1-O2-C3-C4 179°; C6-C7-C8-F9 58°; C11-C12-N13-C14 47°; C12-N13-C15-O16 64°; N13-C15-O16-H35 169° | 3.25
5: C1-O2-C3-C4 178°; C6-C7-C8-F9 -62°; C11-C12-N13-C14 44°; C12-N13-C15-O16 72°; N13-C15-O16-H35 -80° | 3.55